## Calculated conformers (gas phase, atoms numbered as in the SMILES, hydrogens last, from a machine-learned potential, ±0.004 eV)

### O=C(O)C/C=C/[C@H](O)Cc1ccccc1

| conformer | shape | energy above the lowest (eV) |
| --- | --- | --- |
| 1 | O1-C2-O3-H16 0°; O1-C2-C4-C5 6°; C2-C4-C5-C6 127°; C5-C6-C7-O8 -128°; C6-C7-O8-H22 -174° | 0.000 |
| 2 | O1-C2-O3-H16 0°; O1-C2-C4-C5 -5°; C2-C4-C5-C6 -127°; C5-C6-C7-O8 -121°; C6-C7-O8-H22 53° | 0.000 |
| 3 | O1-C2-O3-H16 0°; O1-C2-C4-C5 -5°; C2-C4-C5-C6 -124°; C5-C6-C7-O8 8°; C6-C7-O8-H22 -176° | 0.008 |
| 4 | O1-C2-O3-H16 -1°; O1-C2-C4-C5 -3°; C2-C4-C5-C6 -122°; C5-C6-C7-O8 2°; C6-C7-O8-H22 -72° | 0.009 |
| 5 | O1-C2-O3-H16 0°; O1-C2-C4-C5 -7°; C2-C4-C5-C6 -126°; C5-C6-C7-O8 -116°; C6-C7-O8-H22 50° | 0.019 |

### CN(/C=C\c1cccs1)CC=O

| conformer | shape | energy above the lowest (eV) |
| --- | --- | --- |
| 1 | C1-N2-C3-C4 160°; C3-C4-C5-C6 -88°; C1-N2-C10-C11 -75°; N2-C10-C11-O12 7° | 0.000 |
| 2 | C1-N2-C3-C4 -170°; C3-C4-C5-C6 24°; C1-N2-C10-C11 -69°; N2-C10-C11-O12 -2° | 0.008 |
| 3 | C1-N2-C3-C4 -171°; C3-C4-C5-C6 27°; C1-N2-C10-C11 -71°; N2-C10-C11-O12 -1° | 0.009 |
| 4 | C1-N2-C3-C4 56°; C3-C4-C5-C6 23°; C1-N2-C10-C11 70°; N2-C10-C11-O12 3° | 0.066 |

### C=C(C)[C@H]1CC[C@@H](C(=O)OC)C1

| conformer | shape | energy above the lowest (eV) |
| --- | --- | --- |
| 1 | C1-C2-C4-C5 1°; C6-C7-C8-O9 17°; C7-C8-O10-C11 -177° | 0.000 |
| 2 | C1-C2-C4-C5 -123°; C6-C7-C8-O9 18°; C7-C8-O10-C11 -177° | 0.000 |
| 3 | C1-C2-C4-C5 0°; C6-C7-C8-O9 12°; C7-C8-O10-C11 -177° | 0.001 |
| 4 | C1-C2-C4-C5 132°; C6-C7-C8-O9 18°; C7-C8-O10-C11 -176° | 0.001 |
| 5 | C1-C2-C4-C5 -124°; C6-C7-C8-O9 12°; C7-C8-O10-C11 -176° | 0.003 |

### CC(=O)O/N=C\S(C)(=O)=O

| conformer | shape | energy above the lowest (eV) |
| --- | --- | --- |
| 1 | C1-C2-O4-N5 5°; C2-O4-N5-C6 -175°; N5-C6-S7-C8 -53° | 0.000 |
| 2 | C1-C2-O4-N5 179°; C2-O4-N5-C6 -174°; N5-C6-S7-C8 -61° | 0.006 |
| 3 | C1-C2-O4-N5 -180°; C2-O4-N5-C6 -180°; N5-C6-S7-C8 -180° | 0.065 |
| 4 | C1-C2-O4-N5 -176°; C2-O4-N5-C6 -174°; N5-C6-S7-C8 178° | 0.068 |

17
CC(=O)O/N=C\S(C)(=O)=O conformer 1, 0.000 eV
C 1.2130 -0.7386 -2.6638
C 1.0351 0.4544 -1.7805
O 1.4582 1.5515 -1.9737
O 0.2929 0.2870 -0.6173
N -0.1042 -1.0294 -0.3863
C -0.8570 -1.1169 0.6353
S -1.5057 0.1896 1.6816
C -0.1126 1.1363 2.1931
O -2.0112 -0.5105 2.8230
O -2.3640 1.0021 0.8807
H 1.7750 -0.4178 -3.5333
H 1.7429 -1.5266 -2.1353
H 0.2469 -1.1402 -2.9583
H -1.2099 -2.1046 0.9024
H 0.6113 0.4715 2.6567
H -0.5132 1.8277 2.9327
H 0.3023 1.6645 1.3429

17
CC(=O)O/N=C\S(C)(=O)=O conformer 2, 0.006 eV
C -1.1504 -1.8250 1.8559
C 0.2506 -1.7540 1.3346
O 1.1486 -2.5008 1.5488
O 0.3528 -0.6237 0.5288
N 1.6398 -0.4598 0.0156
C 1.7474 0.6365 -0.6208
S 0.5183 1.9222 -0.8557
C -0.7925 1.1151 -1.7133
O 1.1408 2.8448 -1.7548
O 0.0466 2.3488 0.4230
H -1.3787 -0.9187 2.4124
H -1.2436 -2.6949 2.4952
H -1.8515 -1.8942 1.0266
H 2.7119 0.8542 -1.0607
H -1.5177 1.8982 -1.9257
H -1.2190 0.3524 -1.0713
H -0.4033 0.6990 -2.6385

17
CC(=O)O/N=C\S(C)(=O)=O conformer 3, 0.065 eV
C 2.4106 0.9730 -2.0605
C 0.9667 1.3521 -1.9651
O 0.3615 2.1173 -2.6440
O 0.4098 0.6382 -0.9120
N -0.9420 0.9136 -0.7346
C -1.4034 0.2395 0.2403
S -0.4698 -0.9056 1.2535
C -1.7251 -1.4484 2.3684
O -0.0823 -2.0146 0.4398
O 0.4996 -0.1632 1.9961
H 2.4936 -0.0956 -2.2466
H 2.8705 1.5341 -2.8653
H 2.9073 1.1832 -1.1160
H -2.4523 0.3758 0.4691
H -1.2321 -2.1566 3.0305
H -2.0972 -0.5999 2.9359
H -2.5154 -1.9430 1.8104

17
CC(=O)O/N=C\S(C)(=O)=O conformer 4, 0.068 eV
C -0.6923 -3.0155 -1.2168
C 0.4396 -2.4999 -0.3857
O 1.3431 -3.1133 0.0844
O 0.2741 -1.1288 -0.2421
N 1.3251 -0.5347 0.4498
C 1.0712 0.6921 0.6680
S -0.4275 1.5530 0.1971
C -0.1057 3.1507 0.8734
O -1.5230 0.9761 0.9104
O -0.4542 1.6653 -1.2274
H -1.6362 -2.6134 -0.8579
H -0.5566 -2.6810 -2.2438
H -0.6933 -4.0985 -1.1791
H 1.8333 1.2581 1.1880
H 0.7777 3.5718 0.4015
H -0.9822 3.7463 0.6291
H 0.0069 3.0717 1.9511

### C(=C/[C@H]1CCc2cnncc2C1)/c1ccnnc1

| conformer | shape | energy above the lowest (eV) |
| --- | --- | --- |
| 1 | C1-C2-C3-C4 129°; C2-C1-C13-C14 41° | 0.000 |
| 2 | C1-C2-C3-C4 127°; C2-C1-C13-C14 -142° | 0.003 |
| 3 | C1-C2-C3-C4 129°; C2-C1-C13-C14 -143° | 0.003 |

### CC(=O)[C@H]1SC[C@H](F)[C@@H]2C[C@H](C(C)C)[C@H]21

| conformer | shape | energy above the lowest (eV) |
| --- | --- | --- |
| 1 | C1-C2-C4-S5 81°; C10-C11-C12-C13 -170°; C2 on C4 axial; F8 on C7 axial; C10 on C9 equatorial; C11 on C15 equatorial | 0.000 |
| 2 | C1-C2-C4-S5 120°; C10-C11-C12-C13 66°; C2 on C4 axial; F8 on C7 axial; C10 on C9 equatorial; C11 on C15 equatorial | 0.025 |
| 3 | C1-C2-C4-S5 82°; C10-C11-C12-C13 -177°; C2 on C4 axial; F8 on C7 axial; C10 on C9 equatorial; C11 on C15 equatorial | 0.056 |
| 4 | C1-C2-C4-S5 82°; C10-C11-C12-C13 67°; C2 on C4 axial; F8 on C7 axial; C10 on C9 equatorial; C11 on C15 equatorial | 0.071 |